Conformers (computed, gas phase, atoms numbered as in the SMILES, hydrogens last, machine-learned potential, ±0.1 kcal/mol)

CC(=O)OCC(=O)/C=C/CC=O

conformer	shape	relative energy (kcal/mol)
1	C1-C2-O4-C5 179°; C2-O4-C5-C6 -61°; O4-C5-C6-O7 154°; C5-C6-C8-C9 -20°; C8-C9-C10-C11 -127°	0.00
2	C1-C2-O4-C5 -173°; C2-O4-C5-C6 75°; O4-C5-C6-O7 0°; C5-C6-C8-C9 3°; C8-C9-C10-C11 130°	0.09
3	C1-C2-O4-C5 178°; C2-O4-C5-C6 -124°; O4-C5-C6-O7 -123°; C5-C6-C8-C9 17°; C8-C9-C10-C11 119°	0.23
4	C1-C2-O4-C5 172°; C2-O4-C5-C6 -74°; O4-C5-C6-O7 -2°; C5-C6-C8-C9 174°; C8-C9-C10-C11 124°	0.78
5	C1-C2-O4-C5 173°; C2-O4-C5-C6 -74°; O4-C5-C6-O7 -3°; C5-C6-C8-C9 178°; C8-C9-C10-C11 -108°	1.09

C[C@H](c1ccnc(P(C)C)c1)c1nnns1

conformer	shape	relative energy (kcal/mol)
1	C1-C2-C3-C4 -71°; N6-C7-P8-C9 -46°; C1-C2-C12-N13 39°	0.00
2	C1-C2-C3-C4 -66°; N6-C7-P8-C9 -47°; C1-C2-C12-N13 32°	0.02
3	C1-C2-C3-C4 116°; N6-C7-P8-C9 -47°; C1-C2-C12-N13 25°	0.44
4	C1-C2-C3-C4 159°; N6-C7-P8-C9 -51°; C1-C2-C12-N13 -109°	0.60
5	C1-C2-C3-C4 -15°; N6-C7-P8-C9 -56°; C1-C2-C12-N13 -113°	0.79